Calculated conformers of FC(F)(F)O[C@@H]1CNc2ncccc2C1 (isolated molecules, atoms numbered as in the SMILES, hydrogens last, from a machine-learned potential, ±0.1 kcal/mol)

conformer: shape, relative energy (kcal/mol)
- 1: F1-C2-O5-C6 57°; C2-O5-C6-C7 -104°, 0.00
- 2: F1-C2-O5-C6 64°; C2-O5-C6-C7 -133°, 0.14
- 3: F1-C2-O5-C6 -57°; C2-O5-C6-C7 -134°, 1.12
- 4: F1-C2-O5-C6 164°; C2-O5-C6-C7 -172°, 1.53